**Calculated reaction enthalpies from bond strengths (isolated molecules, 298.15 K, bond dissociation enthalpies in kJ/mol, ±2 kJ/mol)**

N#CCCC(=O)C(O)OC(F)(F)F + Br -> N#CCCC(=O)Br + OCOC(F)(F)F: ΔH 7.7 kJ/mol
  broken: C-C in N#CCCC(=O)C(O)OC(F)(F)F 344.7, Br-H in Br 364.7
  formed: C-Br in N#CCCC(=O)Br 289.0, C-H in OCOC(F)(F)F 412.7